**Computed reaction enthalpies from bond strengths (isolated molecules, 298.15 K, bond dissociation enthalpies in kJ/mol, from a machine-learned potential, ±3 kJ/mol)**

CCNC(=O)C(CCN)c1ccccc1 + hydrogen fluoride (F) -> CCNF + NCCC(C=O)c1ccccc1; broken N-C in CCNC(=O)C(CCN)c1ccccc1 406.8, F-H in hydrogen fluoride (F) 570.3; formed N-F in CCNF 296.1, C-H in NCCC(C=O)c1ccccc1 376.9; ΔH 977.1 - 673.0 = 304.1 kJ/mol